# Conformers (calculated, gas phase, atoms numbered as in the SMILES, hydrogens last, ±0.004 eV)

## ClC/C=C\[C@H]1C[C@H]1Cl

conformer	shape	ΔE (eV)
1	Cl1-C2-C3-C4 109°; C3-C4-C5-C6 138°	0.000
2	Cl1-C2-C3-C4 -111°; C3-C4-C5-C6 56°	0.023
3	Cl1-C2-C3-C4 108°; C3-C4-C5-C6 73°	0.046

## ClC/C=C/[C@H]1C[C@H]1Oc1ccccc1

conformer	shape	ΔE (eV)
1	Cl1-C2-C3-C4 -116°; C3-C4-C5-C6 145°; C6-C7-O8-C9 152°; C7-O8-C9-C10 -5°	0.000
2	Cl1-C2-C3-C4 -116°; C3-C4-C5-C6 144°; C6-C7-O8-C9 -82°; C7-O8-C9-C10 -178°	0.043
3	Cl1-C2-C3-C4 115°; C3-C4-C5-C6 -5°; C6-C7-O8-C9 149°; C7-O8-C9-C10 1°	0.053

## ClC/C=C/[C@H]1C[C@@H]1Oc1ccccc1

conformer	shape	ΔE (eV)
1	Cl1-C2-C3-C4 -115°; C3-C4-C5-C6 154°; C6-C7-O8-C9 -149°; C7-O8-C9-C10 -177°	0.000
2	Cl1-C2-C3-C4 115°; C3-C4-C5-C6 150°; C6-C7-O8-C9 -148°; C7-O8-C9-C10 2°	0.011
3	Cl1-C2-C3-C4 111°; C3-C4-C5-C6 -30°; C6-C7-O8-C9 -153°; C7-O8-C9-C10 -178°	0.042
4	Cl1-C2-C3-C4 -119°; C3-C4-C5-C6 -6°; C6-C7-O8-C9 -151°; C7-O8-C9-C10 1°	0.045